Calculated molecules in contact (isolated molecules, best geometry found, against the relaxed molecules far apart, machine-learned potential, ±0.1 kcal/mol)

pair: binding energy (kcal/mol)
CP(C)[C@@H]1CO1 with chloroform (ClC(Cl)Cl): 5.9
C/C=C/[C@@H](O)Cl with ethane (CC): 2.1
C=C[C@@H](C)N with methanol (CO): 7.6
C/C(O)=C/Br with ethylene oxide (C1CO1): 6.3